Bond strengths, computed (isolated molecules, 298.15 K, some bonds left out, from a machine-learned potential, ±0.02 eV):

CC(=O)OCCCCC#N

| bond | radicals formed | bond dissociation enthalpy (eV) |
| --- | --- | --- |
| C-C | [CH2]CCOC(C)=O + [CH2]C#N | 3.650 |
| C-O | CC([O])=O + [CH2]CCCC#N | 3.882 |
| C-C | [CH2]OC(C)=O + [CH2]CCC#N | 3.915 |
| C-C | [CH2]COC(C)=O + [CH2]CC#N | 4.004 |
| C-H | CC(=O)OCCC[CH]C#N + hydrogen atom, [H] | 4.094 |
| C-C | methyl radical, [CH3] + N#CCCCCO[C]=O | 4.110 |
| C-H | [CH2]C(=O)OCCCCC#N + hydrogen atom, [H] | 4.259 |
| C-H | CC(=O)O[CH]CCCC#N + hydrogen atom, [H] | 4.284 |
| C-H | CC(=O)OC[CH]CCC#N + hydrogen atom, [H] | 4.323 |
| C-H | CC(=O)OCC[CH]CC#N + hydrogen atom, [H] | 4.344 |
| C-O | acetyl radical, C[C]=O + N#CCCCC[O] | 4.348 |
| C-C | [CH2]CCCOC(C)=O + [C]#N | 5.284 |

S=C(NCl)NC1CCC1

| bond | radicals formed | bond dissociation enthalpy (eV) |
| --- | --- | --- |
| Cl-N | [NH]C(=S)NC1CCC1 + chlorine atom, [Cl] | 2.298 |
| C-N | S=[C]NC1CCC1 + [NH]Cl | 3.411 |
| C-N | [NH]C(=S)NCl + [CH]1CCC1 | 3.804 |
| N-H | S=C([N]Cl)NC1CCC1 + hydrogen atom, [H] | 3.865 |
| C-H | S=C(NCl)N[C]1CCC1 + hydrogen atom, [H] | 4.134 |
| N-H | S=C([N]C1CCC1)NCl + hydrogen atom, [H] | 4.334 |
| C-H | S=C(NCl)NC1C[CH]C1 + hydrogen atom, [H] | 4.363 |
| C-H | S=C(NCl)NC1[CH]CC1 + hydrogen atom, [H] | 4.367 |

N#Cc1cc(Br)no1

| bond | radicals formed | bond dissociation enthalpy (eV) |
| --- | --- | --- |
| C-Br | N#Cc1c[c]no1 + bromine atom, [Br] | 3.599 |
| C-H | N#Cc1[c]c(Br)no1 + hydrogen atom, [H] | 5.363 |
| C-C | [C]#N + Brc1c[c]on1 | 5.767 |

CSc1ccc2cccc(C#N)c2c1

| bond | radicals formed | bond dissociation enthalpy (eV) |
| --- | --- | --- |
| C-S | methyl radical, [CH3] + N#Cc1cccc2ccc([S])cc12 | 3.012 |
| C-S | C[S] + N#Cc1cccc2cc[c]cc12 | 3.828 |
| C-H | [CH2]Sc1ccc2cccc(C#N)c2c1 + hydrogen atom, [H] | 4.119 |
| C-H | CSc1ccc2[c]ccc(C#N)c2c1 + hydrogen atom, [H] | 4.914 |
| C-H | CSc1c[c]c2cccc(C#N)c2c1 + hydrogen atom, [H] | 4.919 |
| C-H | CSc1[c]cc2cccc(C#N)c2c1 + hydrogen atom, [H] | 4.927 |
| C-H | CSc1ccc2c[c]cc(C#N)c2c1 + hydrogen atom, [H] | 4.932 |
| C-H | CSc1[c]c2c(C#N)cccc2cc1 + hydrogen atom, [H] | 4.932 |
| C-H | CSc1ccc2cc[c]c(C#N)c2c1 + hydrogen atom, [H] | 4.959 |
| C-C | CSc1ccc2ccc[c]c2c1 + [C]#N | 5.874 |

N#Cc1c[nH]c(C#N)n1

| bond | radicals formed | bond dissociation enthalpy (eV) |
| --- | --- | --- |
| N-H | N#CC1=C[N]C(C#N)=N1 + hydrogen atom, [H] | 4.291 |
| C-H | N#Cc1[c][nH]c(C#N)n1 + hydrogen atom, [H] | 5.307 |
| C-C | N#Cc1c[nH][c]n1 + [C]#N | 5.769 |
| C-C | [C]#N + N#Cc1n[c]c[nH]1 | 5.897 |

COCNS(=O)(=O)c1cccc(C(=O)OC)c1

| bond | radicals formed | bond dissociation enthalpy (eV) |
| --- | --- | --- |
| N-S | COC[NH] + COC(=O)c1cccc([S](=O)=O)c1 | 3.273 |
| C-O | methyl radical, [CH3] + COC(=O)c1cccc(S(=O)(=O)NC[O])c1 | 3.672 |
| C-O | methoxy radical, C[O] + [CH2]NS(=O)(=O)c1cccc(C(=O)OC)c1 | 3.684 |
| C-S | COCN[S](=O)=O + COC(=O)c1c[c]ccc1 | 3.705 |
| C-O | COCNS(=O)(=O)c1cccc(C([O])=O)c1 + methyl radical, [CH3] | 3.844 |
| C-N | [CH2]OC + COC(=O)c1cccc(S([NH])(=O)=O)c1 | 3.920 |
| C-H | CO[CH]NS(=O)(=O)c1cccc(C(=O)OC)c1 + hydrogen atom, [H] | 4.121 |
| C-H | [CH2]OCNS(=O)(=O)c1cccc(C(=O)OC)c1 + hydrogen atom, [H] | 4.223 |
| C-H | [CH2]OC(=O)c1cccc(S(=O)(=O)NCOC)c1 + hydrogen atom, [H] | 4.335 |
| C-O | COCNS(=O)(=O)c1cccc([C]=O)c1 + methoxy radical, C[O] | 4.395 |
| N-H | COC[N]S(=O)(=O)c1cccc(C(=O)OC)c1 + hydrogen atom, [H] | 4.492 |
| C-C | COCNS(=O)(=O)c1c[c]ccc1 + CO[C]=O | 4.708 |
| C-H | COCNS(=O)(=O)c1c[c]cc(C(=O)OC)c1 + hydrogen atom, [H] | 4.921 |
| C-H | COCNS(=O)(=O)c1[c]ccc(C(=O)OC)c1 + hydrogen atom, [H] | 4.994 |
| C-H | COCNS(=O)(=O)c1cc[c]c(C(=O)OC)c1 + hydrogen atom, [H] | 4.995 |
| C-H | COCNS(=O)(=O)c1[c]c(C(=O)OC)ccc1 + hydrogen atom, [H] | 4.998 |

CCc1cncnn1

| bond | radicals formed | bond dissociation enthalpy (eV) |
| --- | --- | --- |
| C-C | methyl radical, [CH3] + [CH2]c1cncnn1 | 3.459 |
| C-H | C[CH]c1cncnn1 + hydrogen atom, [H] | 3.812 |
| C-C | ethyl radical, [CH2]C + [c]1cncnn1 | 4.394 |
| C-H | [CH2]Cc1cncnn1 + hydrogen atom, [H] | 4.422 |
| C-H | CCc1[c]ncnn1 + hydrogen atom, [H] | 4.528 |
| C-H | CCc1cn[c]nn1 + hydrogen atom, [H] | 4.791 |

COC(=O)C1CCN(SC)C(=O)C1

| bond | radicals formed | bond dissociation enthalpy (eV) |
| --- | --- | --- |
| C-S | COC(=O)C1CCN([S])C(=O)C1 + methyl radical, [CH3] | 2.850 |
| N-S | COC(=O)C1CC[N]C(=O)C1 + C[S] | 3.056 |
| C-O | methyl radical, [CH3] + CSN1CCC(C([O])=O)CC1=O | 3.839 |
| C-H | COC(=O)[C]1CCN(SC)C(=O)C1 + hydrogen atom, [H] | 3.944 |
| C-C | CO[C]=O + CSN1CC[CH]CC1=O | 3.990 |
| C-H | COC(=O)C1C[CH]N(SC)C(=O)C1 + hydrogen atom, [H] | 3.999 |
| C-H | COC(=O)C1[CH]C(=O)N(SC)CC1 + hydrogen atom, [H] | 4.081 |
| C-H | [CH2]SN1CCC(C(=O)OC)CC1=O + hydrogen atom, [H] | 4.131 |
| C-H | [CH2]OC(=O)C1CCN(SC)C(=O)C1 + hydrogen atom, [H] | 4.320 |
| C-H | COC(=O)C1[CH]CN(SC)C(=O)C1 + hydrogen atom, [H] | 4.342 |
| C-O | methoxy radical, C[O] + CSN1CCC([C]=O)CC1=O | 4.367 |